**Bonds broken and formed, computed (gas phase, 298.15 K, bond dissociation enthalpies in kJ/mol, ±2 kJ/mol)**

C#Cc1cocc1N(C)C + hydrogen fluoride, F -> C#Cc1cocc1F + dimethylamine, CNC: ΔH 70 kJ/mol
  broken: C-N in C#Cc1cocc1N(C)C 425, F-H in hydrogen fluoride, F 570
  formed: C-F in C#Cc1cocc1F 532, N-H in dimethylamine, CNC 393

C#Cc1cocc1NC(C)=O + water, O -> CC(=O)Nc1cocc1O + acetylene, C#C: ΔH 76 kJ/mol
  broken: C-C in C#Cc1cocc1NC(C)=O 623, O-H in water, O 496
  formed: C-O in CC(=O)Nc1cocc1O 486, C-H in acetylene, C#C 557

C#Cc1cocc1[N+](=O)[O-] + chloromethane, CCl -> Cc1cocc1[N+](=O)[O-] + chloroacetylene, C#CCl: ΔH 26 kJ/mol
  broken: C-C in C#Cc1cocc1[N+](=O)[O-] 612, C-Cl in chloromethane, CCl 350
  formed: C-C in Cc1cocc1[N+](=O)[O-] 477, C-Cl in chloroacetylene, C#CCl 459